Conformers, calculated (gas phase, atoms numbered as in the SMILES, hydrogens last, ±0.4 kJ/mol):

CC(C)(C)/C=C\C=C/F

{"conformer": "1", "shape": "C1-C2-C5-C6 -62°; C5-C6-C7-C8 -180°", "relative_energy_kj_per_mol": 0.00}
{"conformer": "2", "shape": "C1-C2-C5-C6 0°; C5-C6-C7-C8 180°", "relative_energy_kj_per_mol": 1.11}
{"conformer": "3", "shape": "C1-C2-C5-C6 -106°; C5-C6-C7-C8 60°", "relative_energy_kj_per_mol": 15.73}

CC(C)(C)/C=C\C=C\F

{"conformer": "1", "shape": "C1-C2-C5-C6 1°; C5-C6-C7-C8 -180°", "relative_energy_kj_per_mol": 0.00}
{"conformer": "2", "shape": "C1-C2-C5-C6 -141°; C5-C6-C7-C8 -60°", "relative_energy_kj_per_mol": 16.53}

CC(C)(C)/C=C\C=C\Oc1ccccc1

{"conformer": "1", "shape": "C1-C2-C5-C6 60°; C5-C6-C7-C8 -180°; C7-C8-O9-C10 152°; C8-O9-C10-C11 153°", "relative_energy_kj_per_mol": 0.00}
{"conformer": "2", "shape": "C1-C2-C5-C6 -60°; C5-C6-C7-C8 179°; C7-C8-O9-C10 2°; C8-O9-C10-C11 -94°", "relative_energy_kj_per_mol": 0.27}
{"conformer": "3", "shape": "C1-C2-C5-C6 -179°; C5-C6-C7-C8 177°; C7-C8-O9-C10 1°; C8-O9-C10-C11 84°", "relative_energy_kj_per_mol": 0.33}
{"conformer": "4", "shape": "C1-C2-C5-C6 -120°; C5-C6-C7-C8 178°; C7-C8-O9-C10 -154°; C8-O9-C10-C11 27°", "relative_energy_kj_per_mol": 1.75}
{"conformer": "5", "shape": "C1-C2-C5-C6 -1°; C5-C6-C7-C8 -179°; C7-C8-O9-C10 1°; C8-O9-C10-C11 -91°", "relative_energy_kj_per_mol": 2.68}